Calculated positions (Å), relaxed molecules. Atoms in the order of the SMILES, hydrogens last

C=C[C@@H](C#CC)N/C=C\CC:

| atom | x (Å) | y (Å) | z (Å) |
| --- | --- | --- | --- |
| C1 | -2.864 | -0.148 | 2.160 |
| C2 | -1.566 | -0.412 | 2.272 |
| C3 | -0.701 | -0.994 | 1.186 |
| C4 | -1.433 | -1.254 | -0.063 |
| C5 | -1.984 | -1.435 | -1.121 |
| C6 | -2.644 | -1.664 | -2.403 |
| N7 | 0.457 | -0.121 | 0.995 |
| C8 | 1.477 | -0.624 | 0.183 |
| C9 | 2.246 | 0.082 | -0.654 |
| C10 | 2.127 | 1.555 | -0.908 |
| C11 | 3.111 | 2.370 | -0.068 |
| H12 | -3.397 | -0.351 | 1.242 |
| H13 | -3.418 | 0.271 | 2.988 |
| H14 | -1.034 | -0.202 | 3.192 |
| H15 | -0.303 | -1.946 | 1.550 |
| H16 | -2.632 | -2.722 | -2.656 |
| H17 | -3.680 | -1.333 | -2.370 |
| H18 | -2.137 | -1.118 | -3.196 |
| H19 | 0.164 | 0.809 | 0.728 |
| H20 | 1.654 | -1.683 | 0.319 |
| H21 | 3.052 | -0.446 | -1.144 |
| H22 | 2.305 | 1.753 | -1.966 |
| H23 | 1.109 | 1.898 | -0.707 |
| H24 | 2.926 | 2.215 | 0.993 |
| H25 | 3.028 | 3.436 | -0.282 |
| H26 | 4.136 | 2.061 | -0.273 |

Double bonds: C1=C2, C8=C9
Triple bond: C4#C5

C3 [C@@H]: H15, C4, N7 clockwise seen from C2
C8=C9 Z: N7 and C10 on the same side

C=CCC(=O)O/N=C/c1ccc(F)cc1:

| atom | x (Å) | y (Å) | z (Å) |
| --- | --- | --- | --- |
| C1 | 0.042 | 5.805 | 0.448 |
| C2 | -0.421 | 4.704 | 1.034 |
| C3 | -0.907 | 3.511 | 0.276 |
| C4 | -0.273 | 2.229 | 0.762 |
| O5 | 0.340 | 2.076 | 1.773 |
| O6 | -0.546 | 1.243 | -0.151 |
| N7 | -0.028 | -0.012 | 0.235 |
| C8 | -0.345 | -0.874 | -0.652 |
| C9 | 0.073 | -2.268 | -0.511 |
| C10 | 0.840 | -2.700 | 0.578 |
| C11 | 1.221 | -4.026 | 0.679 |
| C12 | 0.828 | -4.912 | -0.314 |
| F13 | 1.199 | -6.195 | -0.215 |
| C14 | 0.072 | -4.519 | -1.402 |
| C15 | -0.303 | -3.184 | -1.493 |
| H16 | 0.103 | 5.886 | -0.630 |
| H17 | 0.373 | 6.652 | 1.030 |
| H18 | -0.460 | 4.635 | 2.113 |
| H19 | -0.729 | 3.616 | -0.793 |
| H20 | -1.986 | 3.385 | 0.402 |
| H21 | -0.926 | -0.589 | -1.526 |
| H22 | 1.128 | -1.987 | 1.336 |
| H23 | 1.811 | -4.385 | 1.508 |
| H24 | -0.210 | -5.243 | -2.152 |
| H25 | -0.895 | -2.852 | -2.335 |

Double bonds: C1=C2, C4=O5, N7=C8
Aromatic bonds: C9:C10, C9:C15, C10:C11, C11:C12, C12:C14, C14:C15

N7=C8 E: O6 and C9 on opposite sides

C=C[C@@H](NC(C)=O)O/C=C\c1ccco1:

| atom | x (Å) | y (Å) | z (Å) |
| --- | --- | --- | --- |
| C1 | 3.068 | 0.212 | -0.916 |
| C2 | 2.307 | 1.301 | -0.955 |
| C3 | 1.009 | 1.463 | -0.227 |
| N4 | -0.028 | 1.854 | -1.145 |
| C5 | -1.016 | 2.738 | -0.802 |
| C6 | -2.113 | 2.899 | -1.822 |
| O7 | -1.012 | 3.341 | 0.254 |
| O8 | 0.698 | 0.243 | 0.423 |
| C9 | -0.273 | 0.340 | 1.374 |
| C10 | -0.860 | -0.749 | 1.884 |
| C11 | -0.597 | -2.109 | 1.484 |
| C12 | 0.213 | -2.705 | 0.560 |
| C13 | -0.024 | -4.111 | 0.664 |
| C14 | -0.953 | -4.267 | 1.638 |
| O15 | -1.315 | -3.063 | 2.150 |
| H16 | 2.787 | -0.648 | -0.327 |
| H17 | 3.996 | 0.171 | -1.467 |
| H18 | 2.602 | 2.166 | -1.536 |
| H19 | 1.072 | 2.266 | 0.511 |
| H20 | -0.126 | 1.318 | -1.989 |
| H21 | -2.431 | 3.938 | -1.832 |
| H22 | -2.959 | 2.287 | -1.514 |
| H23 | -1.806 | 2.596 | -2.821 |
| H24 | -0.529 | 1.342 | 1.695 |
| H25 | -1.591 | -0.603 | 2.665 |
| H26 | 0.881 | -2.194 | -0.107 |
| H27 | 0.435 | -4.897 | 0.092 |
| H28 | -1.435 | -5.124 | 2.067 |

Double bonds: C1=C2, C5=O7, C9=C10
Aromatic bonds: C11:C12, C11:O15, C12:C13, C13:C14, C14:O15

C3 [C@@H]: H19, N4, O8 clockwise seen from C2
C9=C10 Z: O8 and C11 on the same side

COc1ccc(-c2ccc(CCl)[nH]2)cc1:

| atom | x (Å) | y (Å) | z (Å) |
| --- | --- | --- | --- |
| C1 | -1.850 | 3.860 | 2.634 |
| O2 | -0.507 | 3.434 | 2.513 |
| C3 | -0.270 | 2.384 | 1.683 |
| C4 | 1.063 | 1.977 | 1.582 |
| C5 | 1.405 | 0.911 | 0.773 |
| C6 | 0.434 | 0.225 | 0.030 |
| C7 | 0.813 | -0.899 | -0.821 |
| C8 | 2.003 | -1.191 | -1.455 |
| C9 | 1.833 | -2.422 | -2.141 |
| C10 | 0.544 | -2.845 | -1.917 |
| C11 | -0.165 | -4.041 | -2.405 |
| Cl12 | -0.769 | -5.073 | -1.049 |
| N13 | -0.070 | -1.903 | -1.131 |
| C14 | -0.888 | 0.650 | 0.134 |
| C15 | -1.250 | 1.717 | 0.956 |
| H16 | -1.840 | 4.686 | 3.337 |
| H17 | -2.243 | 4.202 | 1.676 |
| H18 | -2.484 | 3.060 | 3.021 |
| H19 | 1.809 | 2.503 | 2.159 |
| H20 | 2.435 | 0.588 | 0.724 |
| H21 | 2.882 | -0.572 | -1.448 |
| H22 | 2.561 | -2.935 | -2.746 |
| H23 | -1.049 | -3.800 | -2.990 |
| H24 | 0.503 | -4.657 | -2.995 |
| H25 | -0.954 | -2.041 | -0.676 |
| H26 | -1.659 | 0.167 | -0.452 |
| H27 | -2.285 | 2.015 | 1.007 |

Aromatic bonds: C3:C4, C3:C15, C4:C5, C5:C6, C6:C14, C7:C8, C7:N13, C8:C9, C9:C10, C10:N13, C14:C15

N/N=C\[SiH3]:

| atom | x (Å) | y (Å) | z (Å) |
| --- | --- | --- | --- |
| N1 | 1.597 | 0.735 | 0.275 |
| N2 | 1.164 | 0.311 | -0.954 |
| C3 | 0.021 | -0.278 | -1.020 |
| Si4 | -1.183 | -0.598 | 0.381 |
| H5 | 2.292 | 1.453 | 0.159 |
| H6 | 0.863 | 1.025 | 0.914 |
| H7 | -0.226 | -0.622 | -2.019 |
| H8 | -0.746 | -1.739 | 1.206 |
| H9 | -1.279 | 0.591 | 1.258 |
| H10 | -2.506 | -0.878 | -0.201 |

Double bond: N2=C3

N2=C3 Z: N1 and Si4 on the same side

CC(=O)[C@@H]1NC(=O)[C@@H]1Br:

| atom | x (Å) | y (Å) | z (Å) |
| --- | --- | --- | --- |
| C1 | 1.284 | -1.015 | 1.489 |
| C2 | -0.035 | -0.421 | 1.088 |
| O3 | -1.087 | -0.722 | 1.601 |
| C4 | 0.015 | 0.662 | 0.024 |
| N5 | -1.269 | 1.272 | -0.285 |
| C6 | -1.358 | 0.779 | -1.562 |
| O7 | -2.208 | 0.801 | -2.402 |
| C8 | 0.069 | 0.198 | -1.462 |
| Br9 | 0.152 | -1.687 | -1.812 |
| H10 | 1.874 | -1.274 | 0.611 |
| H11 | 1.845 | -0.275 | 2.062 |
| H12 | 1.118 | -1.895 | 2.103 |
| H13 | 0.798 | 1.381 | 0.273 |
| H14 | -2.013 | 1.511 | 0.351 |
| H15 | 0.819 | 0.683 | -2.077 |

Double bonds: C2=O3, C6=O7

CC(=O)OC/N=C\B(O)O:

| atom | x (Å) | y (Å) | z (Å) |
| --- | --- | --- | --- |
| C1 | -3.533 | 0.615 | 0.407 |
| C2 | -2.112 | 0.451 | -0.037 |
| O3 | -1.756 | 0.087 | -1.128 |
| O4 | -1.259 | 0.771 | 0.957 |
| C5 | 0.116 | 0.566 | 0.645 |
| N6 | 0.408 | -0.844 | 0.743 |
| C7 | 1.483 | -1.302 | 0.225 |
| B8 | 2.620 | -0.545 | -0.573 |
| O9 | 2.772 | 0.796 | -0.445 |
| O10 | 3.479 | -1.227 | -1.382 |
| H11 | -3.733 | -0.073 | 1.226 |
| H12 | -4.197 | 0.410 | -0.424 |
| H13 | -3.689 | 1.625 | 0.778 |
| H14 | 0.666 | 1.110 | 1.409 |
| H15 | 0.329 | 0.978 | -0.337 |
| H16 | 1.605 | -2.381 | 0.353 |
| H17 | 3.501 | 1.125 | -0.977 |
| H18 | 3.298 | -2.165 | -1.440 |

Double bonds: C2=O3, N6=C7

N6=C7 Z: C5 and B8 on the same side

NC(=O)[C@@H](N)C(=O)NCc1ccc(Cl)cc1:

| atom | x (Å) | y (Å) | z (Å) |
| --- | --- | --- | --- |
| N1 | -1.526 | 3.936 | -0.962 |
| C2 | -0.876 | 3.781 | 0.207 |
| O3 | -1.011 | 4.509 | 1.173 |
| C4 | 0.134 | 2.616 | 0.244 |
| N5 | 0.663 | 2.475 | 1.586 |
| C6 | -0.525 | 1.335 | -0.277 |
| O7 | -0.907 | 1.251 | -1.442 |
| N8 | -0.644 | 0.366 | 0.635 |
| C9 | -1.227 | -0.925 | 0.329 |
| C10 | -0.192 | -1.967 | -0.008 |
| C11 | 0.034 | -3.049 | 0.835 |
| C12 | 0.996 | -4.008 | 0.529 |
| C13 | 1.734 | -3.868 | -0.635 |
| Cl14 | 2.933 | -5.053 | -1.030 |
| C15 | 1.527 | -2.795 | -1.495 |
| C16 | 0.563 | -1.850 | -1.178 |
| H17 | -2.255 | 4.624 | -0.998 |
| H18 | -1.501 | 3.177 | -1.628 |
| H19 | 0.905 | 2.858 | -0.493 |
| H20 | 0.322 | 3.260 | 2.133 |
| H21 | 1.671 | 2.509 | 1.585 |
| H22 | -0.223 | 0.569 | 1.532 |
| H23 | -1.817 | -1.249 | 1.185 |
| H24 | -1.899 | -0.774 | -0.514 |
| H25 | -0.546 | -3.152 | 1.743 |
| H26 | 1.171 | -4.849 | 1.182 |
| H27 | 2.112 | -2.712 | -2.399 |
| H28 | 0.385 | -1.012 | -1.840 |

Double bonds: C2=O3, C6=O7
Aromatic bonds: C10:C11, C10:C16, C11:C12, C12:C13, C13:C15, C15:C16

C4 [C@@H]: H19, N5, C6 clockwise seen from C2